Bonds broken and formed, computed (isolated molecules, 298.15 K, bond dissociation enthalpies in kJ/mol, ±2 kJ/mol)

C=CC1CCN(CO)C1 + N → NC1CCN(CO)C1 + C=C: ΔH 42.7 kJ/mol
  broken: C-C in C=CC1CCN(CO)C1 410.7, N-H in N 448.6
  formed: C-N in NC1CCN(CO)C1 354.5, C-H in C=C 462.1

CC(=C=O)Cc1ccccc1 + Br → CBr + O=C=CCc1ccccc1: ΔH 26.3 kJ/mol
  broken: C-C in CC(=C=O)Cc1ccccc1 379.7, Br-H in Br 364.7
  formed: C-Br in CBr 293.5, C-H in O=C=CCc1ccccc1 424.6